**Tautomeric equilibria (computed, isolated molecules, 298.15 K, ±0.5 kcal/mol)**

tautomer A,tautomer B,ΔH (A to B) (kcal/mol),ΔG (A to B) (kcal/mol),B at equilibrium (%)
CC(=O)C1=C(CN)CC(=S)O1,CC(=O)c1oc(S)cc1CN,-6.0,-6.6,>99
CC(=O)C1OC(=S)C=C1CN,CC(=O)c1oc(S)cc1CN,-2.4,-3.4,>99
C=C(O)C1OC(=S)C=C1CN,CC(=O)c1oc(S)cc1CN,-12.2,-14.6,>99
C=C(O)c1oc(S)cc1CN,CC(=O)c1oc(S)cc1CN,-12.9,-13.9,>99
C=C(O)c1ncc(F)cn1,CC(=O)c1ncc(F)cn1,-4.2,-5.1,>99